Electron affinities of radicals (calculated, gas phase, 298.15 K, from a machine-learned potential, ±0.02 eV)

| radical | anion | electron affinity (eV) |
| --- | --- | --- |
| N#C[CH]C=NCN | N#C[CH-]C=NCN | 2.592 |
| N#C[CH]C=NC[N+](=O)[O-] | N#C[CH-]C=NC[N+](=O)[O-] | 3.104 |
| N#C[CH]N=CCC(N)=O | N#C[CH-]N=CCC(N)=O | 2.285 |
| N#CCN=C[CH]C(N)=O | N#CCN=C[CH-]C(N)=O | 2.737 |
| N#CCN=CCC([NH])=O | N#CCN=CCC([NH-])=O | 3.464 |
| N#C[CH]N=CCCO | N#C[CH-]N=CCCO | 2.041 |
| N#CCN=CCC[O] | N#CCN=CCC[O-] | 2.604 |
| [NH]C(=O)CC=NCCO | [NH-]C(=O)CC=NCCO | 3.307 |
| NC(=O)[CH]C=NCCO | NC(=O)[CH-]C=NCCO | 2.457 |
| NC(=O)CC=NCC[O] | NC(=O)CC=NCC[O-] | 3.097 |